# Computed molecules in contact (gas phase, best geometry found, against the relaxed molecules far apart, from a machine-learned potential, ±0.4 kJ/mol)

pair: binding energy (kJ/mol)
Brc1cnco1 with C#C: 14.1
[O-][N+]#CBr with Cl: 19.5
[SiH3]C1=NCCO1 with Cl: 37.0